Bonds broken and formed (computed, isolated molecules, 298.15 K, bond dissociation enthalpies in kJ/mol, machine-learned potential, ±2 kJ/mol):

CCc1c[nH]c2cc(N)ccc12 + bromine, BrBr → NBr + CCc1c[nH]c2cc(Br)ccc12
Broken: N-C in CCc1c[nH]c2cc(N)ccc12 431.1, Br-Br in bromine, BrBr 192.5
Formed: N-Br in NBr 217.8, C-Br in CCc1c[nH]c2cc(Br)ccc12 345.6
ΔH = 623.6 - 563.4 = 60.2 kJ/mol